Effects of one substituent (computed, gas phase, 298.15 K, machine-learned potential, ±0.5 kcal/mol)

Bond dissociation enthalpy:

substituent      molecule                      product                               bond dissociation enthalpy (kcal/mol)
cyano            CC(=O)c1cccc(OCC#N)c1         CC(=O)c1[c]c(OCC#N)ccc1 + [H]         111.9
bromo            CC(=O)c1cccc(OCBr)c1          CC(=O)c1[c]c(OCBr)ccc1 + [H]          112.0
methylsulfonyl   CC(=O)c1cccc(OCS(C)(=O)=O)c1  CC(=O)c1[c]c(OCS(C)(=O)=O)ccc1 + [H]  112.0
formyl           CC(=O)c1cccc(OCC=O)c1         CC(=O)c1[c]c(OCC=O)ccc1 + [H]         112.1
dimethylamino    CC(=O)c1cccc(OCN(C)C)c1       CC(=O)c1[c]c(OCN(C)C)ccc1 + [H]       112.2
methoxycarbonyl  COC(=O)COc1cccc(C(C)=O)c1     COC(=O)COc1[c]c(C(C)=O)ccc1 + [H]     112.3
cyclopropyl      CC(=O)c1cccc(OCC2CC2)c1       CC(=O)c1[c]c(OCC2CC2)ccc1 + [H]       112.5
acetamido        CC(=O)NCOc1cccc(C(C)=O)c1     CC(=O)NCOc1[c]c(C(C)=O)ccc1 + [H]     112.5
tert-butyl       CC(=O)c1cccc(OCC(C)(C)C)c1    CC(=O)c1[c]c(OCC(C)(C)C)ccc1 + [H]    112.6
ethyl            CCCOc1cccc(C(C)=O)c1          CCCOc1[c]c(C(C)=O)ccc1 + [H]          112.6
acetoxy          CC(=O)OCOc1cccc(C(C)=O)c1     CC(=O)OCOc1[c]c(C(C)=O)ccc1 + [H]     112.7
hydroxymethyl    CC(=O)c1cccc(OCCO)c1          CC(=O)c1[c]c(OCCO)ccc1 + [H]          112.8

substituent    molecule                       product                              bond dissociation enthalpy (kcal/mol)
4-cyanophenyl  CC(C)(C)CC(N)(O)c1ccc(C#N)cc1  CC(C)(C)C[C](N)c1ccc(C#N)cc1 + [OH]  77.4
carbamoyl      CC(C)(C)CC(N)(O)C(N)=O         CC(C)(C)C[C](N)C(N)=O + [OH]         85.2
mercapto       CC(C)(C)CC(N)(O)S              CC(C)(C)C[C](N)S + [OH]              87.1
methoxymethyl  COCC(N)(O)CC(C)(C)C            COC[C](N)CC(C)(C)C + [OH]            91.3
H              CC(C)(C)CC(N)O                 CC(C)(C)C[CH]N + [OH]                92.4
amino          CC(C)(C)CC(N)(N)O              CC(C)(C)C[C](N)N + [OH]              95.2

Proton affinity:

substituent     molecule                  product                       proton affinity (kcal/mol)
difluoromethyl  CC(=O)OC(=O)CC(=O)C(F)F   CC(=O)OC(=[OH+])CC(=O)C(F)F   197.6
H               CC(=O)OC(=O)CC=O          CC(=O)OC(=[OH+])CC=O          200.1
hydroxy         CC(=O)OC(=O)CC(=O)O       CC(=O)OC(=[OH+])CC(=O)O       202.0
acetyl          CC(=O)OC(=O)CC(=O)C(C)=O  CC(=O)OC(=[OH+])CC(=O)C(C)=O  202.2
silyl           CC(=O)OC(=O)CC(=O)[SiH3]  CC(=O)OC(=[OH+])CC(=O)[SiH3]  204.2
ethyl           CCC(=O)CC(=O)OC(C)=O      CCC(=O)CC(=[OH+])OC(C)=O      206.7